## Enthalpies of isomers (calculated, gas phase, 298.15 K, ±0.2 kcal/mol)

### C8H12N2O

| isomer | relative enthalpy (kcal/mol) |
| --- | --- |
| N#C[C@H]1CCC[C@@H](C(N)=O)C1 | 1.1 |
| N#C[C@H]1CCC[C@H](C(N)=O)C1 | 0.0 |

### C13H15FO

| isomer | relative enthalpy (kcal/mol) |
| --- | --- |
| C=C(CO/C=C\CF)Cc1ccccc1 | 0.7 |
| C=C(CO/C=C/CF)Cc1ccccc1 | 0.0 |